## Conformers (calculated, gas phase, atoms numbered as in the SMILES, hydrogens last, ±0.1 kcal/mol)

### CC(=O)N/C=C(\C)c1ccc(Cl)cc1

conformer	shape	ΔE (kcal/mol)
1	C1-C2-N4-C5 179°; C2-N4-C5-C6 -178°; C5-C6-C8-C9 -29°	0.00
2	C1-C2-N4-C5 -177°; C2-N4-C5-C6 -178°; C5-C6-C8-C9 -28°	0.03
3	C1-C2-N4-C5 0°; C2-N4-C5-C6 -179°; C5-C6-C8-C9 149°	1.37
4	C1-C2-N4-C5 174°; C2-N4-C5-C6 57°; C5-C6-C8-C9 144°	3.62

### CC(=O)O/C(C)=C/C(=O)O

conformer	shape	ΔE (kcal/mol)
1	C1-C2-O4-C5 176°; C2-O4-C5-C6 -71°; C5-C7-C8-O9 -3°; C7-C8-O10-H18 180°	0.00
2	C1-C2-O4-C5 -178°; C2-O4-C5-C6 -140°; C5-C7-C8-O9 4°; C7-C8-O10-H18 -180°	0.89
3	C1-C2-O4-C5 -174°; C2-O4-C5-C6 58°; C5-C7-C8-O9 -7°; C7-C8-O10-H18 -1°	5.62
4	C1-C2-O4-C5 -179°; C2-O4-C5-C6 -152°; C5-C7-C8-O9 -8°; C7-C8-O10-H18 -3°	5.66
5	C1-C2-O4-C5 -13°; C2-O4-C5-C6 -70°; C5-C7-C8-O9 3°; C7-C8-O10-H18 -180°	5.72

### CC(=O)O/C(C)=C\C(F)(F)F

conformer	shape	ΔE (kcal/mol)
1	C1-C2-O4-C5 179°; C2-O4-C5-C6 76°; C5-C7-C8-F9 -71°	0.00
2	C1-C2-O4-C5 1°; C2-O4-C5-C6 -101°; C5-C7-C8-F9 -129°	6.14

### CC(=O)O/C(C)=C/C(F)F

conformer	shape	ΔE (kcal/mol)
1	C1-C2-O4-C5 -178°; C2-O4-C5-C6 73°; C5-C7-C8-F9 -126°	0.00
2	C1-C2-O4-C5 -3°; C2-O4-C5-C6 104°; C5-C7-C8-F9 -116°	5.29

### CC(=O)O/C(C)=C\C(F)F

conformer	shape	ΔE (kcal/mol)
1	C1-C2-O4-C5 176°; C2-O4-C5-C6 -69°; C5-C7-C8-F9 121°	0.00
2	C1-C2-O4-C5 172°; C2-O4-C5-C6 129°; C5-C7-C8-F9 -38°	0.71

### CC(=O)O/C(C)=C/C1CC1

conformer	shape	ΔE (kcal/mol)
1	C1-C2-O4-C5 -176°; C2-O4-C5-C6 75°; C5-C7-C8-C9 -52°	0.00
2	C1-C2-O4-C5 -177°; C2-O4-C5-C6 75°; C5-C7-C8-C9 128°	0.28
3	C1-C2-O4-C5 -4°; C2-O4-C5-C6 -96°; C5-C7-C8-C9 123°	5.10
4	C1-C2-O4-C5 -2°; C2-O4-C5-C6 -99°; C5-C7-C8-C9 -76°	5.37